# Bond strengths (calculated, isolated molecules, 298.15 K, ±0.6 kcal/mol)

## NC(=O)C(=Cc1cccnn1)C1CCCO1

bond,radicals formed,bond dissociation enthalpy (kcal/mol)
C-C,[CH]=C(C(N)=O)C1CCCO1 + [c]1cccnn1,114.2
N-H,[NH]C(=O)C(=Cc1cccnn1)C1CCCO1 + [H],112.8
C-H,NC(=O)C(=Cc1[c]ccnn1)C1CCCO1 + [H],111.8
C-H,NC(=O)C(=Cc1c[c]cnn1)C1CCCO1 + [H],111.4
C-H,NC(=O)C(=Cc1cc[c]nn1)C1CCCO1 + [H],109.2
C-H,NC(=O)C(=[C]c1cccnn1)C1CCCO1 + [H],106.1
C-N,[NH2] + O=[C]C(=Cc1cccnn1)C1CCCO1,99.6
C-H,NC(=O)C(=Cc1cccnn1)C1[CH]CCO1 + [H],99.1
C-H,NC(=O)C(=Cc1cccnn1)C1C[CH]CO1 + [H],98.1
C-C,N[C]=O + [C](=Cc1cccnn1)C1CCCO1,97.7
C-C,NC(=O)[C]=Cc1cccnn1 + [CH]1CCCO1,97.5
C-H,NC(=O)C(=Cc1cccnn1)C1CC[CH]O1 + [H],93.8
C-H,NC(=O)C(=Cc1cccnn1)[C]1CCCO1 + [H],76.0

## CC(C=O)C1CC1

bond,radicals formed,bond dissociation enthalpy (kcal/mol)
C-H,CC(C=O)C1[CH]C1 + [H],109.0
C-H,CC(C=O)[C]1CC1 + [H],106.7
C-H,[CH2]C(C=O)C1CC1 + [H],102.0
C-H,CC([C]=O)C1CC1 + [H],89.4
C-C,C[CH]C=O + [CH]1CC1,88.0
C-H,C[C](C=O)C1CC1 + [H],83.9
C-C,C[CH]C1CC1 + [CH]=O,80.5
C-C,[CH3] + O=C[CH]C1CC1,76.6

## CN(C)c1cccnc1C(F)(F)F

bond,radicals formed,bond dissociation enthalpy (kcal/mol)
C-F,CN(C)c1cccnc1[C](F)F + [F],117.4
C-H,CN(C)c1c[c]cnc1C(F)(F)F + [H],112.6
C-H,CN(C)c1[c]ccnc1C(F)(F)F + [H],111.9
C-H,CN(C)c1cc[c]nc1C(F)(F)F + [H],108.3
C-C,CN(C)c1[c]nccc1 + F[C](F)F,96.8
C-H,[CH2]N(C)c1cccnc1C(F)(F)F + [H],92.2
C-N,C[N]C + FC(F)(F)c1[c]cccn1,91.5
C-N,[CH3] + C[N]c1cccnc1C(F)(F)F,69.5